Computed bond lengths and angles (gas phase, atoms numbered as in the SMILES, hydrogens last)

C=C[C@H]1CCCC1=O:

bond: length (Å)
C1=C2: 1.332
C2-C3: 1.494
C3-C4: 1.526
C4-C5: 1.534
C5-C6: 1.528
C6-C7: 1.520
C7=O8: 1.205
C7-C3: 1.533

angle: value (degrees)
C1-C2-C3: 124.9
C2-C3-C4: 118.5
C2-C3-C7: 112.6
C4-C3-C7: 103.8
C3-C4-C5: 103.7
C4-C5-C6: 103.6
C5-C6-C7: 104.4
C6-C7-O8: 126.1
C6-C7-C3: 108.6
O8-C7-C3: 125.3

c1c[nH]c(/N=N/[C@H]2CO[C@H]3NCCC[C@]34NCC[C@H]24)n1:

bond: length (Å)
C1:C2: 1.373
C2:N3: 1.367
N3:C4: 1.359
C4-N5: 1.400
N5=N6: 1.251
N6-C7: 1.458
C7-C8: 1.534
C8-O9: 1.419
O9-C10: 1.436
C10-N11: 1.426
N11-C12: 1.461
C12-C13: 1.517
C13-C14: 1.522
C14-C15: 1.537
C15-N16: 1.462
N16-C17: 1.459
C17-C18: 1.527
C18-C19: 1.543
C4:N20: 1.313
N20:C1: 1.370
C19-C7: 1.525
C15-C10: 1.528
C19-C15: 1.551

angle: value (degrees)
C2-C1-N20: 110.6
C1-C2-N3: 105.4
C2-N3-C4: 106.8
N3-C4-N5: 124.3
N3-C4-N20: 112.3
N5-C4-N20: 123.4
C4-N5-N6: 112.6
N5-N6-C7: 112.8
N6-C7-C8: 107.6
N6-C7-C19: 108.7
C8-C7-C19: 111.0
C7-C8-O9: 113.0
C8-O9-C10: 112.2
O9-C10-N11: 111.3

c1c[nH]c(/N=N/[C@H]2CO[C@@H]3NCCC[C@]34NCC[C@@H]24)n1:

bond: length (Å)
C1:C2: 1.373
C2:N3: 1.367
N3:C4: 1.360
C4-N5: 1.399
N5=N6: 1.251
N6-C7: 1.462
C7-C8: 1.560
C8-O9: 1.429
O9-C10: 1.413
C10-N11: 1.437
N11-C12: 1.475
C12-C13: 1.538
C13-C14: 1.538
C14-C15: 1.536
C15-N16: 1.479
N16-C17: 1.497
C17-C18: 1.566
C18-C19: 1.515
C4:N20: 1.313
N20:C1: 1.369
C19-C7: 1.516
C15-C10: 1.528
C19-C15: 1.529

angle: value (degrees)
C2-C1-N20: 110.6
C1-C2-N3: 105.4
C2-N3-C4: 106.8
N3-C4-N5: 124.3
N3-C4-N20: 112.3
N5-C4-N20: 123.4
C4-N5-N6: 112.6
N5-N6-C7: 112.3
N6-C7-C8: 110.2
N6-C7-C19: 111.6
C8-C7-C19: 104.9
C7-C8-O9: 114.7
C8-O9-C10: 108.7
O9-C10-N11: 114.2

N[C@](O)(CCc1ccccc1)C1CCC1:

bond: length (Å)
N1-C2: 1.450
C2-O3: 1.431
C2-C4: 1.532
C4-C5: 1.533
C5-C6: 1.508
C6:C7: 1.398
C7:C8: 1.389
C8:C9: 1.393
C9:C10: 1.389
C10:C11: 1.393
C2-C12: 1.519
C12-C13: 1.544
C13-C14: 1.545
C14-C15: 1.545
C11:C6: 1.395
C15-C12: 1.547

angle: value (degrees)
N1-C2-O3: 112.8
N1-C2-C4: 109.9
N1-C2-C12: 107.9
O3-C2-C4: 110.9
O3-C2-C12: 105.8
C4-C2-C12: 109.4
C2-C4-C5: 116.4
C4-C5-C6: 115.0
C5-C6-C7: 120.6
C5-C6-C11: 121.1
C7-C6-C11: 118.3
C6-C7-C8: 120.9
C7-C8-C9: 120.2
C8-C9-C10: 119.6

O=C(O)/C=N\C(=O)Cc1ccc([N+](=O)[O-])cc1:

bond: length (Å)
O1=C2: 1.201
C2-O3: 1.338
C2-C4: 1.503
C4=N5: 1.263
N5-C6: 1.413
C6=O7: 1.203
C6-C8: 1.520
C8-C9: 1.502
C9:C10: 1.395
C10:C11: 1.388
C11:C12: 1.386
C12-N13: 1.468
N13=O14: 1.222
N13-O15: 1.222
C12:C16: 1.386
C16:C17: 1.387
C17:C9: 1.396

angle: value (degrees)
O1-C2-O3: 124.9
O1-C2-C4: 124.1
O3-C2-C4: 111.0
C2-C4-N5: 122.8
C4-N5-C6: 123.2
N5-C6-O7: 121.0
N5-C6-C8: 115.3
O7-C6-C8: 123.0
C6-C8-C9: 115.7
C8-C9-C10: 120.4
C8-C9-C17: 120.5
C10-C9-C17: 119.1
C9-C10-C11: 120.8
C10-C11-C12: 118.5

C1C[C@H]2CSC[C@]2(CN2CC[C@H]3CC[C@H]3C2)CCS1:

bond: length (Å)
C1-C2: 1.525
C2-C3: 1.524
C3-C4: 1.528
C4-S5: 1.823
S5-C6: 1.818
C6-C7: 1.530
C7-C8: 1.536
C8-N9: 1.462
N9-C10: 1.458
C10-C11: 1.519
C11-C12: 1.528
C12-C13: 1.547
C13-C14: 1.547
C14-C15: 1.545
C15-C16: 1.512
C7-C17: 1.545
C17-C18: 1.521
C18-S19: 1.831
S19-C1: 1.808
C7-C3: 1.542
C16-N9: 1.458
C15-C12: 1.550

angle: value (degrees)
C2-C1-S19: 115.5
C1-C2-C3: 113.6
C2-C3-C4: 111.7
C2-C3-C7: 116.9
C4-C3-C7: 107.2
C3-C4-S5: 106.6
C4-S5-C6: 93.4
S5-C6-C7: 107.4
C6-C7-C8: 110.3
C6-C7-C17: 108.6
C6-C7-C3: 103.2
C8-C7-C17: 109.2
C8-C7-C3: 110.9
C17-C7-C3: 114.4